Conformers of CC(C)(C)C/N=C/CCO, calculated (isolated molecules, atoms numbered as in the SMILES, hydrogens last, ±0.1 kcal/mol)

conformer  shape                                                                                                                       relative energy (kcal/mol)
1          C1-C2-C5-N6 -60°; C2-C5-N6-C7 123°; N6-C7-C8-C9 10°; C7-C8-C9-O10 -63°; C8-C9-O10-H27 62°; hydrogen bond O10-H···N6 2.09 Å  0.00
2          C1-C2-C5-N6 -59°; C2-C5-N6-C7 122°; N6-C7-C8-C9 -8°; C7-C8-C9-O10 61°; C8-C9-O10-H27 -63°; hydrogen bond O10-H···N6 2.09 Å  0.03
3          C1-C2-C5-N6 -59°; C2-C5-N6-C7 -121°; N6-C7-C8-C9 1°; C7-C8-C9-O10 179°; C8-C9-O10-H27 -179°                                 3.34
4          C1-C2-C5-N6 -180°; C2-C5-N6-C7 122°; N6-C7-C8-C9 1°; C7-C8-C9-O10 176°; C8-C9-O10-H27 69°                                   3.87